Computed reaction enthalpies from bond strengths (gas phase, 298.15 K, bond dissociation enthalpies in kJ/mol, ±2 kJ/mol)

C=C(C=CC(C)=O)c1ccc(N)cc1 + Cl -> C=C(C=CC(C)=O)c1ccc(N)c(Cl)c1 + [H][H]: ΔH 57.0 kJ/mol
  broken: C-H in C=C(C=CC(C)=O)c1ccc(N)cc1 473.5, Cl-H in Cl 431.1
  formed: C-Cl in C=C(C=CC(C)=O)c1ccc(N)c(Cl)c1 412.2, H-H in [H][H] 435.4

CC(O)C(O)F + CCl -> CC + OC(F)C(O)Cl: ΔH 1.9 kJ/mol
  broken: C-C in CC(O)C(O)F 372.5, C-Cl in CCl 349.7
  formed: C-C in CC 376.5, C-Cl in OC(F)C(O)Cl 343.8